**Conformers, computed (isolated molecules, atoms numbered as in the SMILES, hydrogens last, ±0.1 kcal/mol)**

**C#C[C@@](N)(C#N)CCC#N**

conformer	shape	relative energy (kcal/mol)
1	C2-C3-N4-H12 169°; C2-C3-C7-C8 58°; C3-C7-C8-C9 179°	0.00
2	C2-C3-N4-H12 -53°; C2-C3-C7-C8 -176°; C3-C7-C8-C9 -176°	0.30
3	C2-C3-N4-H12 56°; C2-C3-C7-C8 -166°; C3-C7-C8-C9 -64°	0.86
4	C2-C3-N4-H12 46°; C2-C3-C7-C8 179°; C3-C7-C8-C9 179°	1.10
5	C2-C3-N4-H12 166°; C2-C3-C7-C8 58°; C3-C7-C8-C9 -87°	1.21

**CS/C=C/C=C/CC(=O)O**

conformer	shape	relative energy (kcal/mol)
1	C1-S2-C3-C4 151°; C3-C4-C5-C6 -179°; C5-C6-C7-C8 129°; C6-C7-C8-O9 14°; C7-C8-O10-H20 -178°	0.00
2	C1-S2-C3-C4 -149°; C3-C4-C5-C6 -180°; C5-C6-C7-C8 130°; C6-C7-C8-O9 12°; C7-C8-O10-H20 -178°	0.04
3	C1-S2-C3-C4 178°; C3-C4-C5-C6 -180°; C5-C6-C7-C8 9°; C6-C7-C8-O9 22°; C7-C8-O10-H20 -176°	1.77
4	C1-S2-C3-C4 -149°; C3-C4-C5-C6 32°; C5-C6-C7-C8 125°; C6-C7-C8-O9 9°; C7-C8-O10-H20 -179°	2.34

**CS/C=C\C=C\CC(=O)O**

conformer	shape	relative energy (kcal/mol)
1	C1-S2-C3-C4 -166°; C3-C4-C5-C6 -178°; C5-C6-C7-C8 -130°; C6-C7-C8-O9 -12°; C7-C8-O10-H20 179°	0.00
2	C1-S2-C3-C4 173°; C3-C4-C5-C6 179°; C5-C6-C7-C8 131°; C6-C7-C8-O9 13°; C7-C8-O10-H20 -178°	0.03
3	C1-S2-C3-C4 178°; C3-C4-C5-C6 180°; C5-C6-C7-C8 -128°; C6-C7-C8-O9 -12°; C7-C8-O10-H20 179°	0.05
4	C1-S2-C3-C4 -161°; C3-C4-C5-C6 -176°; C5-C6-C7-C8 118°; C6-C7-C8-O9 -123°; C7-C8-O10-H20 180°	0.30
5	C1-S2-C3-C4 177°; C3-C4-C5-C6 180°; C5-C6-C7-C8 108°; C6-C7-C8-O9 147°; C7-C8-O10-H20 5°	3.12